## Torsional profiles (calculated, gas phase, the rest relaxed at each angle, atoms numbered as in the SMILES, hydrogens last, from a machine-learned potential, ±0.4 kJ/mol)

### CC#Cc1ccc(C(F)(F)F)cc1

C6-C7-C8-F9 angle (degrees): energy (kJ/mol)
- 0: 0
- 30: 0
- 60: 0
- 90: 0
- 120: 0
- 150: 0
- 180: 0
- 210: 0
- 240: 0
- 270: 0
- 300: 0
- 330: 0

### O=C1CC[C@@H](C2CCC2)N1

C4-C5-C6-C7 angle (degrees): energy (kJ/mol)
- 0: 22
- 30: 12
- 60: 1
- 90: 8
- 120: 19
- 150: 10
- 180: 0
- 210: 5
- 240: 17
- 270: 13
- 300: 6
- 330: 10

### O=[N+]([O-])[C@@H]1CCC=C1c1ccc(F)cc1

O1-N2-C4-C5 angle (degrees): energy (kJ/mol)
- 0: 8
- 30: 2
- 60: 0
- 90: 3
- 120: 8
- 150: 12
- 180: 7
- 210: 2
- 240: 0
- 270: 5
- 300: 8
- 330: 12